Bonds broken and formed (computed, gas phase, 298.15 K, bond dissociation enthalpies in kcal/mol, ±0.5 kcal/mol)

C#CCC(=O)C(O)c1ccc(F)cc1 + Cl (hydrogen chloride) → O=C(CCl)C(O)c1ccc(F)cc1 + C#C (acetylene); broken C-C in C#CCC(=O)C(O)c1ccc(F)cc1 118.0, Cl-H in Cl (hydrogen chloride) 103.0; formed C-Cl in O=C(CCl)C(O)c1ccc(F)cc1 75.3, C-H in C#C (acetylene) 133.2; ΔH 221.0 - 208.5 = 12.5 kcal/mol

C#CCC(O)C(C)=O + Br (hydrogen bromide) → C#CCC(Br)C(C)=O + O (water); broken C-O in C#CCC(O)C(C)=O 89.9, Br-H in Br (hydrogen bromide) 87.2; formed C-Br in C#CCC(Br)C(C)=O 61.6, O-H in O (water) 118.6; ΔH 177.1 - 180.2 = -3.1 kcal/mol

C=C(C)C(O)C(=O)CC1CC1 + N (ammonia) → NCC1CC1 (aminomethylcyclopropane) + C=C(C)C(O)C=O; broken C-C in C=C(C)C(O)C(=O)CC1CC1 84.9, N-H in N (ammonia) 107.2; formed C-N in NCC1CC1 (aminomethylcyclopropane) 83.0, C-H in C=C(C)C(O)C=O 92.3; ΔH 192.1 - 175.3 = 16.8 kcal/mol